Computed conformers (isolated molecules, atoms numbered as in the SMILES, hydrogens last, ±0.4 kJ/mol)

O=C(NCBr)c1cccc(S)c1

conformer	shape	relative energy (kJ/mol)
1	O1-C2-N3-C4 12°; C2-N3-C4-Br5 91°; O1-C2-C6-C7 -154°; C9-C10-S11-H19 177°	0.0
2	O1-C2-N3-C4 11°; C2-N3-C4-Br5 91°; O1-C2-C6-C7 -154°; C9-C10-S11-H19 6°	1.3
3	O1-C2-N3-C4 -11°; C2-N3-C4-Br5 -90°; O1-C2-C6-C7 -25°; C9-C10-S11-H19 10°	1.7
4	O1-C2-N3-C4 -12°; C2-N3-C4-Br5 -93°; O1-C2-C6-C7 -30°; C9-C10-S11-H19 171°	2.1
5	O1-C2-N3-C4 148°; C2-N3-C4-Br5 -72°; O1-C2-C6-C7 -44°; C9-C10-S11-H19 2°	14.5

NC(=O)/C=C/C=C\C=C/c1ccccc1

conformer	shape	relative energy (kJ/mol)
1	H16-N1-C2-O3 -172°; N1-C2-C4-C5 -180°; C4-C5-C6-C7 -179°; C6-C7-C8-C9 -173°; C8-C9-C10-C11 -142°	0.0
2	H16-N1-C2-O3 -10°; N1-C2-C4-C5 20°; C4-C5-C6-C7 180°; C6-C7-C8-C9 173°; C8-C9-C10-C11 -39°	6.8
3	H16-N1-C2-O3 -157°; N1-C2-C4-C5 23°; C4-C5-C6-C7 171°; C6-C7-C8-C9 -46°; C8-C9-C10-C11 -33°	7.8
4	H16-N1-C2-O3 174°; N1-C2-C4-C5 178°; C4-C5-C6-C7 -35°; C6-C7-C8-C9 167°; C8-C9-C10-C11 -34°	11.1
5	H16-N1-C2-O3 -1°; N1-C2-C4-C5 178°; C4-C5-C6-C7 167°; C6-C7-C8-C9 -49°; C8-C9-C10-C11 -48°	11.6

NC(=O)/C=C/C=C\C=C\c1ccccc1

conformer	shape	relative energy (kJ/mol)
1	H16-N1-C2-O3 -170°; N1-C2-C4-C5 -179°; C4-C5-C6-C7 -179°; C6-C7-C8-C9 180°; C8-C9-C10-C11 -2°	0.0
2	H16-N1-C2-O3 156°; N1-C2-C4-C5 -20°; C4-C5-C6-C7 179°; C6-C7-C8-C9 178°; C8-C9-C10-C11 -9°	7.5
3	H16-N1-C2-O3 -171°; N1-C2-C4-C5 -180°; C4-C5-C6-C7 38°; C6-C7-C8-C9 -174°; C8-C9-C10-C11 5°	13.7
4	H16-N1-C2-O3 171°; N1-C2-C4-C5 179°; C4-C5-C6-C7 -170°; C6-C7-C8-C9 36°; C8-C9-C10-C11 -11°	15.5

c1ccc2nc(CCCOc3nnsn3)ncc2c1

conformer	shape	relative energy (kJ/mol)
1	N5-C6-C7-C8 98°; C6-C7-C8-C9 -54°; C7-C8-C9-O10 80°; C8-C9-O10-C11 -153°; C9-O10-C11-N12 175°	0.0
2	N5-C6-C7-C8 49°; C6-C7-C8-C9 74°; C7-C8-C9-O10 -54°; C8-C9-O10-C11 -75°; C9-O10-C11-N12 174°	0.8
3	N5-C6-C7-C8 -107°; C6-C7-C8-C9 61°; C7-C8-C9-O10 63°; C8-C9-O10-C11 -170°; C9-O10-C11-N12 178°	5.8
4	N5-C6-C7-C8 -123°; C6-C7-C8-C9 64°; C7-C8-C9-O10 -64°; C8-C9-O10-C11 -75°; C9-O10-C11-N12 -8°	7.9
5	N5-C6-C7-C8 -118°; C6-C7-C8-C9 62°; C7-C8-C9-O10 64°; C8-C9-O10-C11 -175°; C9-O10-C11-N12 -3°	10.3

COC(=O)c1ccc2cc(S(C)(=O)=O)oc2c1

conformer	shape	relative energy (kJ/mol)
1	C1-O2-C3-O4 0°; O2-C3-C5-C6 179°; C9-C10-S11-C12 116°	0.0
2	C1-O2-C3-O4 0°; O2-C3-C5-C6 2°; C9-C10-S11-C12 -115°	0.5

CO[C@](Br)(NC(=O)c1nnon1)c1cnnnc1CO

conformer	shape	relative energy (kJ/mol)
1	C1-O2-C3-Br4 70°; O2-C3-N5-C6 -72°; C3-N5-C6-O7 7°; N5-C6-C8-N9 0°; O2-C3-C13-C14 -10°	0.0
2	C1-O2-C3-Br4 -63°; O2-C3-N5-C6 -177°; C3-N5-C6-O7 8°; N5-C6-C8-N9 4°; O2-C3-C13-C14 -136°; hydrogen bond O20-H···N17 2.02 Å	6.5
3	C1-O2-C3-Br4 71°; O2-C3-N5-C6 -62°; C3-N5-C6-O7 7°; N5-C6-C8-N9 0°; O2-C3-C13-C14 -23°; hydrogen bond N5-H···O20 2.22 Å	12.1
4	C1-O2-C3-Br4 68°; O2-C3-N5-C6 -59°; C3-N5-C6-O7 -4°; N5-C6-C8-N9 0°; O2-C3-C13-C14 145°; hydrogen bond O20-H···O2 2.08 Å	16.7